Geometry and vibrations, computed (isolated molecules, Å, at the energy minimum)

ClC/C=C/C=C\C=C\c1ccncc1, C12H12ClN:

Frequencies (harmonic, cm-1): 18, 26, 55, 67, 109, 132, 156, 185, 232, 270, 293, 347, 383, 430, 442, 487, 548, 603, 665, 678, 716, 746, 782, 822, 859, 870, 872, 890, 918, 957, 978, 990, 1003, 1008, 1014, 1050, 1090, 1104, 1109, 1159, 1197, 1226, 1243, 1260, 1266, 1279, 1302, 1321, 1327, 1355, 1365, 1441, 1458, 1492, 1530, 1596, 1624, 1645, 1673, 1691, 3089, 3146, 3149, 3152, 3160, 3168, 3172, 3172, 3173, 3183, 3192, 3201
Zero-point energy: 130.5 kcal/mol
Entropy at 298.15 K (vibrations below 60 cm^-1 counted as 60): 494.9 J/(mol K)
Rotational constants (GHz): 1.418, 0.161, 0.147

26
ClC/C=C/C=C\C=C\c1ccncc1 C12H12ClN
Cl 1.82 -0.89 5.79
C 0.78 0.28 4.91
C 1.52 0.88 3.77
C 1.18 0.69 2.49
C 1.91 1.29 1.39
C 1.62 1.16 0.08
C 0.52 0.41 -0.48
C 0.30 0.33 -1.81
C -0.79 -0.39 -2.45
C -1.68 -1.23 -1.78
C -2.69 -1.86 -2.48
N -2.89 -1.73 -3.80
C -2.04 -0.93 -4.45
C -0.99 -0.25 -3.83
H 0.48 1.01 5.64
H -0.09 -0.28 4.56
H 2.38 1.49 4.03
H 0.33 0.07 2.27
H 2.77 1.89 1.66
H 2.26 1.66 -0.64
H -0.15 -0.10 0.20
H 0.97 0.87 -2.47
H -1.59 -1.41 -0.72
H -3.38 -2.52 -1.97
H -2.20 -0.82 -5.51
H -0.34 0.38 -4.41

CC(=O)n1c(C#Cc2ncn[nH]2)nc(COCN)c1S(N)(=O)=O, C11H13N7O4S:

Frequencies (harmonic, cm-1): 16, 23, 24, 31, 48, 60, 80, 84, 88, 117, 138, 158, 167, 173, 182, 209, 227, 258, 263, 284, 318, 330, 367, 391, 404, 414, 451, 458, 479, 493, 506, 534, 540, 576, 584, 607, 636, 667, 690, 703, 714, 732, 749, 764, 794, 862, 897, 908, 942, 976, 994, 1019, 1036, 1046, 1058, 1088, 1101, 1130, 1137, 1144, 1191, 1209, 1213, 1240, 1254, 1267, 1287, 1309, 1311, 1360, 1380, 1393, 1399, 1409, 1415, 1431, 1452, 1471, 1474, 1486, 1506, 1511, 1526, 1587, 1595, 1600, 1671, 1807, 2307, 3018, 3027, 3065, 3067, 3079, 3147, 3176, 3279, 3484, 3531, 3594, 3627, 3665
Zero-point energy: 166.8 kcal/mol
Entropy at 298.15 K (vibrations below 60 cm^-1 counted as 60): 663.2 J/(mol K)
Rotational constants (GHz): 0.537, 0.109, 0.096

36
CC(=O)n1c(C#Cc2ncn[nH]2)nc(COCN)c1S(N)(=O)=O C11H13N7O4S
C 0.42 -1.50 -2.81
C 0.03 -0.23 -2.12
O -0.03 0.85 -2.65
N -0.32 -0.33 -0.72
C 0.42 -0.94 0.27
C 1.45 -1.87 0.01
C 2.34 -2.65 -0.24
C 3.36 -3.56 -0.59
N 3.70 -3.91 -1.83
C 4.72 -4.78 -1.61
N 5.02 -5.00 -0.34
N 4.14 -4.21 0.29
N 0.08 -0.52 1.48
C -0.91 0.41 1.28
C -1.53 1.17 2.39
O -1.44 2.55 2.07
C -2.37 3.33 2.82
N -2.42 4.67 2.36
C -1.17 0.54 -0.06
S -2.47 1.44 -0.83
N -1.84 2.89 -1.21
O -3.44 1.67 0.19
O -2.80 0.77 -2.03
H -0.04 -2.37 -2.36
H 0.13 -1.40 -3.85
H 1.51 -1.62 -2.77
H 5.25 -5.27 -2.41
H 4.13 -4.16 1.30
H -2.58 0.89 2.50
H -1.00 0.94 3.32
H -2.08 3.31 3.87
H -3.36 2.88 2.71
H -2.78 4.73 1.42
H -1.52 5.12 2.41
H -1.50 3.35 -0.38
H -1.12 2.78 -1.92

COC/C=C/N(C)Cc1ccncc1, C11H16N2O:

Frequencies (harmonic, cm-1): 17, 35, 41, 85, 101, 126, 176, 200, 218, 224, 243, 302, 354, 357, 383, 396, 457, 481, 510, 592, 637, 678, 743, 802, 805, 830, 882, 891, 937, 970, 973, 987, 1006, 1008, 1010, 1091, 1106, 1108, 1115, 1147, 1156, 1182, 1211, 1223, 1231, 1244, 1258, 1262, 1314, 1323, 1347, 1376, 1393, 1407, 1422, 1446, 1462, 1472, 1481, 1492, 1494, 1498, 1516, 1524, 1531, 1611, 1647, 1705, 2980, 2990, 2995, 3035, 3052, 3081, 3083, 3088, 3128, 3136, 3146, 3169, 3172, 3182, 3186, 3196
Zero-point energy: 161.4 kcal/mol
Entropy at 298.15 K (vibrations below 60 cm^-1 counted as 60): 499.6 J/(mol K)
Rotational constants (GHz): 1.140, 0.365, 0.298

30
COC/C=C/N(C)Cc1ccncc1 C11H16N2O
C 2.37 -2.60 -0.59
O 2.34 -3.13 0.71
C 1.04 -3.06 1.30
C 0.58 -1.67 1.58
C -0.52 -1.17 1.00
N -1.12 0.05 1.25
C -0.43 0.97 2.12
C -1.94 0.63 0.22
C -1.20 1.47 -0.80
C -1.80 2.59 -1.38
C -1.09 3.33 -2.32
N 0.15 3.04 -2.71
C 0.72 1.97 -2.15
C 0.10 1.17 -1.20
H 1.63 -3.09 -1.23
H 3.36 -2.78 -0.98
H 2.17 -1.52 -0.59
H 1.13 -3.64 2.22
H 0.32 -3.57 0.65
H 1.17 -1.08 2.28
H -1.07 -1.78 0.29
H -1.06 1.84 2.28
H -0.24 0.49 3.08
H 0.53 1.31 1.71
H -2.71 1.25 0.68
H -2.45 -0.18 -0.30
H -2.80 2.89 -1.09
H -1.55 4.20 -2.78
H 1.73 1.75 -2.47
H 0.62 0.32 -0.78